# Conformers of CSc1cc(O)nc(S(C)(=O)=O)c1, computed (isolated molecules, atoms numbered as in the SMILES, hydrogens last, ±0.1 kcal/mol)

conformer: shape, energy above the lowest (kcal/mol)
1: C1-S2-C3-C4 -179°; C4-C5-O6-H18 178°; N7-C8-S9-C10 -52°, 0.00
2: C1-S2-C3-C4 1°; C4-C5-O6-H18 -178°; N7-C8-S9-C10 53°, 0.04